**Geometry (computed, gas phase, Å, at the energy minimum)**

C#CCC/C(O)=C\C, C7H10O

18
C#CCC/C(O)=C\C C7H10O
C -2.10 0.57 -0.32
H -1.31 1.82 1.31
H -0.78 -3.43 0.94
H 1.74 0.98 -1.29
H -2.71 -0.07 0.32
H 2.37 -0.65 0.49
O 1.25 1.69 1.05
H -2.76 1.31 -0.76
C 0.99 0.33 -0.84
C 0.31 1.10 0.24
C -0.08 -2.72 0.58
H 0.81 2.11 1.79
C 1.69 -0.93 -0.31
H 2.28 -1.38 -1.11
C 0.73 -1.92 0.19
H -1.71 -0.06 -1.12
C -1.00 1.21 0.47
H 0.28 0.06 -1.62

Rotational constants (GHz): 2.374, 1.655, 1.188

O=C1CC[C@@H](c2ccco2)N1, C8H9NO2

20
O=C1CC[C@@H](c2ccco2)N1 C8H9NO2
C -0.89 0.56 -2.03
O 0.83 -0.99 1.76
C 1.22 -0.31 -1.30
H 1.57 -0.97 -2.09
H -0.93 1.06 3.61
H 0.20 -2.08 -0.54
C -0.50 0.46 2.82
C 0.57 0.94 -1.89
H 1.18 -0.67 3.77
H -2.01 -0.92 -1.14
C -0.07 -0.51 0.86
N -1.07 -0.61 -1.35
C 0.07 -1.00 -0.55
C -0.91 0.38 1.45
H 2.06 -0.10 -0.64
H -1.72 0.91 0.98
O -1.76 1.18 -2.61
H 0.98 1.24 -2.85
C 0.55 -0.38 2.95
H 0.63 1.79 -1.21

Rotational constants (GHz): 2.560, 0.756, 0.671

Cl/C=C/C=C/C=C\Cc1ccccc1, C13H13Cl

27
Cl/C=C/C=C/C=C\Cc1ccccc1 C13H13Cl
C 0.47 1.82 0.51
C -1.48 0.23 0.87
C -0.60 -3.88 1.86
C 0.27 -3.15 1.06
H 1.22 2.44 0.99
C -1.76 -3.28 2.34
H -0.38 -4.91 2.10
H -2.44 -3.84 2.97
C 0.50 1.79 -0.93
H 3.08 3.74 -3.39
Cl 2.38 3.05 -5.55
H 0.68 -1.25 0.14
C -1.17 -1.21 1.23
H -0.26 1.25 2.38
C 1.40 2.47 -1.67
C -2.04 -1.95 2.02
H -2.94 -1.49 2.40
C -0.01 -1.82 0.75
C 1.43 2.43 -3.11
C 2.33 3.11 -3.83
H 1.17 -3.61 0.68
H -1.64 0.30 -0.21
C -0.38 1.15 1.31
H 0.70 1.81 -3.63
H 2.14 3.08 -1.17
H -2.41 0.52 1.35
H -0.24 1.18 -1.45

Rotational constants (GHz): 1.432, 0.167, 0.156

Cl/C=C/C=C\C=C\Cc1ccccc1, C13H13Cl

27
Cl/C=C/C=C\C=C\Cc1ccccc1 C13H13Cl
H 0.91 1.22 -2.89
H -2.24 1.96 2.59
C 0.25 -0.16 -1.47
H -1.09 -4.99 -1.34
C -1.04 -4.25 -0.57
H 1.83 2.61 -1.00
H -0.52 1.12 4.16
H 0.39 -1.06 -3.43
C 1.40 1.50 1.39
H 0.17 3.06 -1.33
H -0.00 -0.33 -0.43
C -0.87 2.13 0.94
C 0.80 2.25 -0.94
C 1.06 1.19 2.70
H 2.42 1.37 1.05
C -0.25 1.35 3.14
H -0.32 -3.25 -2.89
C 0.13 -1.27 -2.40
C 0.66 1.06 -1.85
C -0.66 -2.98 -0.78
C 0.44 1.97 0.49
Cl -1.50 -4.83 0.99
C -0.28 -2.52 -2.10
H -1.63 2.50 0.26
H 1.81 0.83 3.38
H -0.64 -2.30 0.06
C -1.22 1.83 2.25

Rotational constants (GHz): 0.739, 0.298, 0.229

CS[C@@H]1[C@@H](C=O)C[C@@H](OC(=O)c2ccccc2)N(CN)[C@H]1O, C15H20N2O4S

42
CS[C@@H]1[C@@H](C=O)C[C@@H](OC(=O)c2ccccc2)N(CN)[C@H]1O C15H20N2O4S
H -2.68 -1.36 -6.50
H 3.80 0.77 -1.39
N 1.11 0.38 0.41
C -0.00 -0.55 0.38
H -1.61 0.37 4.71
H 2.99 1.62 0.88
C -2.52 -2.58 -4.75
H 2.44 1.68 -1.44
H -1.66 0.62 -5.44
H 1.12 3.50 4.23
C -2.36 -1.41 -5.48
O -2.78 1.00 3.21
H 2.21 2.93 5.51
H -1.50 0.85 0.93
C -1.09 -1.64 -1.41
O 2.60 1.59 1.78
S 1.18 1.11 4.45
H -1.93 -0.83 1.22
H 1.75 -0.61 -1.29
H -0.29 -0.94 3.11
C 1.62 0.59 1.78
C -1.52 -1.53 -2.83
C -0.64 0.03 2.72
C -1.12 -0.11 1.29
C 2.19 -0.08 -0.45
H -2.97 -3.45 -5.21
O -0.48 -0.52 -0.98
H -2.22 -3.54 -2.84
C -1.77 0.50 3.63
N 3.00 1.07 -0.86
C -1.78 -0.29 -4.88
H -0.91 0.52 -3.08
O -1.25 -2.63 -0.73
C 0.53 1.02 2.76
C -2.10 -2.64 -3.43
H 2.06 -0.35 2.15
H 2.72 2.84 3.80
H 2.86 -0.78 0.08
C -1.36 -0.35 -3.56
C 1.88 2.77 4.48
H 0.18 2.01 2.47
H 0.30 -1.58 0.61

Rotational constants (GHz): 0.516, 0.127, 0.111

CS[C@@H]1[C@@H](C=O)C[C@H](OC(=O)c2ccccc2)N(CN)[C@H]1O, C15H20N2O4S

42
CS[C@@H]1[C@@H](C=O)C[C@H](OC(=O)c2ccccc2)N(CN)[C@H]1O C15H20N2O4S
H 0.45 2.54 2.24
C 0.82 -1.93 0.83
H 1.07 -2.42 1.77
O 1.16 1.91 2.41
C -1.29 0.73 2.43
H 0.58 -2.70 0.10
H -4.12 -1.41 -4.85
O -0.89 -0.53 -0.22
H 3.53 2.41 2.67
C -3.46 -0.85 -4.21
C -2.14 -0.69 -2.20
H -1.22 -1.67 1.48
H -2.09 -0.01 2.53
O -1.95 -2.47 -0.62
O 3.51 -2.79 1.15
H 4.61 1.00 2.85
C -1.76 0.60 -2.55
H -3.27 -2.42 -2.74
C -2.99 -1.42 -3.03
C 3.27 -1.95 0.32
S 3.60 1.09 0.67
H 1.83 -0.70 -0.63
N -1.64 1.87 1.57
C -1.67 -1.34 -0.95
C -3.09 0.44 -4.55
N -0.12 0.01 1.94
C 2.24 0.08 1.33
C -0.41 -1.07 1.07
H -1.07 1.13 3.42
C 4.27 1.79 2.18
H 5.13 2.39 1.88
H -1.09 1.16 -1.91
C 2.01 -1.10 0.37
H -1.94 2.17 -4.00
H 3.96 -1.76 -0.51
H -2.38 2.41 2.00
C 0.96 0.89 1.48
H -1.97 1.55 0.67
C -2.23 1.17 -3.73
H 2.53 -0.30 2.31
H -3.45 0.89 -5.47
H 0.71 1.32 0.50

Rotational constants (GHz): 0.407, 0.151, 0.143